# Calculated electron affinities of radicals (gas phase, 298.15 K, from a machine-learned potential, ±1.9 kJ/mol)

radical	anion	electron affinity (kJ/mol)
C1Cc2nonc2[N]1	C1Cc2nonc2[N-]1	210.6